# Computed conformers (gas phase, atoms numbered as in the SMILES, hydrogens last, ±0.004 eV)

## CN(C)[C@@H]1CCC=C[C@H]1c1ccc([N+](=O)[O-])cc1

| conformer | shape | energy above the lowest (eV) |
| --- | --- | --- |
| 1 | C1-N2-C4-C5 47°; C8-C9-C10-C11 41°; C12-C13-N14-O15 1° | 0.000 |
| 2 | C1-N2-C4-C5 -155°; C8-C9-C10-C11 59°; C12-C13-N14-O15 2° | 0.049 |
| 3 | C1-N2-C4-C5 -173°; C8-C9-C10-C11 26°; C12-C13-N14-O15 2° | 0.066 |

## C[C@@H](O)[C@@H](O)F

| conformer | shape | energy above the lowest (eV) |
| --- | --- | --- |
| 1 | C1-C2-O3-H11 55°; C1-C2-C4-O5 -177°; C2-C4-O5-H13 37°; hydrogen bond O5-H···O3 2.18 Å | 0.000 |
| 2 | C1-C2-O3-H11 63°; C1-C2-C4-O5 -59°; C2-C4-O5-H13 -166° | 0.088 |
| 3 | C1-C2-O3-H11 -62°; C1-C2-C4-O5 -171°; C2-C4-O5-H13 41°; hydrogen bond O5-H···O3 2.09 Å | 0.092 |
| 4 | C1-C2-O3-H11 168°; C1-C2-C4-O5 -174°; C2-C4-O5-H13 -180° | 0.110 |
| 5 | C1-C2-O3-H11 -50°; C1-C2-C4-O5 -64°; C2-C4-O5-H13 -38°; hydrogen bond O5-H···O3 2.18 Å | 0.215 |

## CS(=O)(=O)[C@@H]1CCC(=O)[C@@H](C2CC2)C1

| conformer | shape | energy above the lowest (eV) |
| --- | --- | --- |
| 1 | C1-S2-C5-C6 -168°; C8-C10-C11-C12 -88° | 0.000 |
| 2 | C1-S2-C5-C6 -69°; C8-C10-C11-C12 -89° | 0.001 |
| 3 | C1-S2-C5-C6 -63°; C8-C10-C11-C12 -79° | 0.017 |
| 4 | C1-S2-C5-C6 64°; C8-C10-C11-C12 -80° | 0.018 |
| 5 | C1-S2-C5-C6 -169°; C8-C10-C11-C12 -89° | 0.081 |

## CS(=O)(=O)[C@@H]1CCC(=O)[C@H](C2CC2)C1

| conformer | shape | energy above the lowest (eV) |
| --- | --- | --- |
| 1 | C1-S2-C5-C6 -175°; C8-C10-C11-C12 87° | 0.000 |
| 2 | C1-S2-C5-C6 66°; C8-C10-C11-C12 88° | 0.002 |
| 3 | C1-S2-C5-C6 -61°; C8-C10-C11-C12 159° | 0.006 |
| 4 | C1-S2-C5-C6 -62°; C8-C10-C11-C12 -171° | 0.067 |
| 5 | C1-S2-C5-C6 65°; C8-C10-C11-C12 -103° | 0.070 |